Calculated binding of pairs of molecules (gas phase, best geometry found, against the relaxed molecules far apart, from a machine-learned potential, ±0.004 eV)

pair	interaction energy (eV)	closest contact
CC(=S)CCO with bromomethane (CBr)	-0.236	H···H 2.54 Å